Geometry (computed, gas phase, Å, at the energy minimum)

18
C5H11NO
H -2.7979 -1.5847 -0.2837
H 2.5756 2.3014 -0.3690
H 1.3459 -0.1985 0.5806
C -0.6684 -1.6996 -0.7752
C 1.9105 2.3107 0.5006
H -1.9762 0.1884 1.1127
H 1.7168 3.3391 0.7911
H -0.8760 -1.9412 -1.8127
O 0.6712 1.7165 0.1991
H 0.1851 -2.2741 -0.4201
H 1.3982 0.3094 -1.1275
H -1.1103 0.4195 -1.0915
H -1.9172 -2.5899 0.8935
C 0.8198 0.3708 -0.1949
C -0.5475 -0.2128 -0.3963
H 2.4064 1.7908 1.3256
N -1.2953 -0.5090 0.8453
C -1.8406 -1.7367 0.2224

Structure: COC[C@H]1CCN1